Proton affinities of C=C=CCS, computed (isolated molecules, 298.15 K, ±0.4 kcal/mol):

{"ion_formed": "C=C=CC[SH2+]", "atom": "S", "proton_affinity_kcal_per_mol": 190.0}